Proton affinities of C#Cc1cccnc1C(N)=O (computed, gas phase, 298.15 K, ±0.5 kcal/mol):

ion formed             atom  proton affinity (kcal/mol)
C#Cc1ccc[nH+]c1C(N)=O  N     224.4
C#Cc1cccnc1C(N)=[OH+]  O     221.4